Computed reaction thermochemistry (isolated molecules, 298.15 K, machine-learned potential, ±4 kJ/mol):

reaction                                                                                               type                                                   heat of reaction (kJ/mol)
CC(=O)OCC(=O)Nc1cccc(C=O)c1 + NO = CC(=O)OCC(=O)Nc1cccc(C=NO)c1 + O                                    oxime formation                                        -52
CC(=O)OCC(=O)Nc1cccc(C=O)c1 + C = CC(=O)Nc1cccc(C=O)c1 + COC(C)=O                                      exchange of groups with methane                        14
CC(=O)OCC(=O)Nc1cccc(C=O)c1 + CO = COC(O)c1cccc(NC(=O)COC(C)=O)c1                                      addition of methanol to the carbonyl group             -32
CC(=O)OCC(=O)Nc1cccc(C=O)c1 + O = CC(=O)O + O=Cc1cccc(NC(=O)CO)c1                                      hydrolysis of the C(=O)-O bond                         8
CC(=O)OCC(=O)Nc1cccc(C=O)c1 + OO = CC(=O)OCC(=O)Nc1cccc(C(=O)O)c1 + O                                  oxidation of the C(=O)-H group with hydrogen peroxide  -365
CC(=O)OCC(=O)Nc1cccc(C=O)c1 + [H][H] = CC(=O)OCC(=O)Nc1cccc(CO)c1                                      hydrogenation of the C=O bond                          -58
CC(=O)OCC(=O)Nc1cccc(C=O)c1 + O[N+](=O)[O-] = CC(=O)OCC(=O)Nc1cc(C=O)ccc1[N+](=O)[O-] + O              nitration of the aromatic ring with nitric acid        -121
CC(=O)OCC(=O)Nc1cccc(C=O)c1 + ClCl = CC(=O)OC(Cl)C(=O)Nc1cccc(C=O)c1 + Cl                              chlorination of a saturated carbon                     -110
CC(=O)OCC(=O)Nc1cccc(CN)c1 + O[N+](=O)[O-] = CC(=O)OCC(=O)Nc1ccc([N+](=O)[O-])c(CN)c1 + O              nitration of the aromatic ring with nitric acid        -121
CC(=O)OCC(=O)Nc1cccc(CN)c1 + C = CC(=O)OCC(=O)Nc1cccc(C)c1 + CN                                        exchange of groups with methane                        19
CC(=O)OCC(=O)Nc1cccc(CN)c1 + ClCl = CC(=O)OCC(=O)Nc1cccc(C(N)Cl)c1 + Cl                                chlorination of a saturated carbon                     -140
CC(=O)OCC(=O)Nc1cccc(CN)c1 + O = CC(=O)OCC(=O)O + NCc1cccc(N)c1                                        hydrolysis of the C(=O)-N bond                         17
CC(=O)OCC(=O)Nc1cccc(CN)c1 + O = CC(=O)O + NCc1cccc(NC(=O)CO)c1                                        hydrolysis of the C(=O)-O bond                         8
CC(=O)OCC(=O)Nc1cccc(CN)c1 + ClCl = CC(=O)OCC(=O)Nc1cccc(CN)c1Cl + Cl                                  chlorination of the aromatic ring                      -124
CC(=O)OCC(=O)Nc1cccc(CN)c1 + ClCl = CC(=O)OCC(=O)Nc1cc(CN)ccc1Cl + Cl                                  chlorination of the aromatic ring                      -125
CC(=O)OCC(=O)Nc1cccc(CN)c1 + O[N+](=O)[O-] = CC(=O)OCC(=O)Nc1cccc(CN)c1[N+](=O)[O-] + O                nitration of the aromatic ring with nitric acid        -118
CC(=O)OCC(=O)Nc1cccc(Cl)c1 + ClCl = CC(=O)OC(Cl)C(=O)Nc1cccc(Cl)c1 + Cl                                chlorination of a saturated carbon                     -109
CC(=O)OCC(=O)Nc1cccc(Cl)c1 + ClCl = CC(=O)OCC(=O)Nc1cc(Cl)ccc1Cl + Cl                                  chlorination of the aromatic ring                      -123
CC(=O)OCC(=O)Nc1cccc(Cl)c1 + ClCl = CC(=O)OCC(=O)Nc1cccc(Cl)c1Cl + Cl                                  chlorination of the aromatic ring                      -117
CC(=O)OCC(=O)Nc1cccc(Cl)c1 + ClCl = O=C(COC(=O)CCl)Nc1cccc(Cl)c1 + Cl                                  chlorination of a saturated carbon                     -96
CC(=O)OCC(=O)Nc1cccc(Cl)c1 + O[N+](=O)[O-] = CC(=O)OCC(=O)Nc1ccc([N+](=O)[O-])c(Cl)c1 + O              nitration of the aromatic ring with nitric acid        -99
CC(=O)OCC(=O)Nc1cccc(Cl)c1 + C = CC(=O)Nc1cccc(Cl)c1 + COC(C)=O                                        exchange of groups with methane                        15
CC(=O)OCC(=O)Nc1cccc(Cl)c1 + O[N+](=O)[O-] = CC(=O)OCC(=O)Nc1cc(Cl)ccc1[N+](=O)[O-] + O                nitration of the aromatic ring with nitric acid        -126
CC(=O)OCC(=O)Nc1cccc(Cl)c1 + O = CC(=O)O + O=C(CO)Nc1cccc(Cl)c1                                        hydrolysis of the C(=O)-O bond                         9
CC(=O)OCC(=O)Nc1cccc(OC(C)=O)c1 + ClCl = CC(=O)OCC(=O)Nc1cccc(OC(=O)CCl)c1 + Cl                        chlorination of a saturated carbon                     -95
CC(=O)OCC(=O)Nc1cccc(OC(C)=O)c1 + O = CC(=O)O + CC(=O)Oc1cccc(NC(=O)CO)c1                              hydrolysis of the C(=O)-O bond                         9
CC(=O)OCC(=O)Nc1cccc(OC(C)=O)c1 + ClCl = CC(=O)Oc1cccc(NC(=O)COC(=O)CCl)c1 + Cl                        chlorination of a saturated carbon                     -97
CC(=O)OCC(=O)Nc1cccc(OC(C)=O)c1 + O[N+](=O)[O-] = CC(=O)OCC(=O)Nc1cccc(OC(C)=O)c1[N+](=O)[O-] + O      nitration of the aromatic ring with nitric acid        -111
CC(=O)OCC(=O)Nc1cccc(OC(C)=O)c1 + O = CC(=O)OCC(=O)O + CC(=O)Oc1cccc(N)c1                              hydrolysis of the C(=O)-N bond                         14
CC(=O)OCC(=O)Nc1cccc(OC(C)=O)c1 + O = CC(=O)O + CC(=O)OCC(=O)Nc1cccc(O)c1                              hydrolysis of the C(=O)-O bond                         -13
CC(=O)OCC(=O)Nc1cccc(OC(C)=O)c1 + C = CC(=O)Oc1cccc(NC=O)c1 + CCOC(C)=O                                exchange of groups with methane                        28
CC(=O)OCC(=O)Nc1cccc(OC(C)=O)c1 + C = CC + CC(=O)OCC(=O)Nc1cccc(OC=O)c1                                exchange of groups with methane                        42
CC(=O)OCC(=O)Nc1ccccc1 + C = CC(=O)Nc1ccccc1 + COC(C)=O                                                exchange of groups with methane                        15
CC(=O)OCC(=O)Nc1ccccc1 + ClCl = O=C(COC(=O)CCl)Nc1ccccc1 + Cl                                          chlorination of a saturated carbon                     -98
CC(=O)OCC(=O)Nc1ccccc1 + O = CC(=O)O + O=C(CO)Nc1ccccc1                                                hydrolysis of the C(=O)-O bond                         8
CC(=O)OCC(=O)Nc1ccccc1 + C = CCOC(C)=O + O=CNc1ccccc1                                                  exchange of groups with methane                        28
CC(=O)OCC(=O)Nc1ccccc1 + O[N+](=O)[O-] = CC(=O)OCC(=O)Nc1ccc([N+](=O)[O-])cc1 + O                      nitration of the aromatic ring with nitric acid        -131
CC(=O)OCC(=O)Nc1ccccc1 + O[N+](=O)[O-] = CC(=O)OCC(=O)Nc1cccc([N+](=O)[O-])c1 + O                      nitration of the aromatic ring with nitric acid        -128
CC(=O)OCC(=O)Nc1ccccc1 + O = CC(=O)OCC(=O)O + Nc1ccccc1                                                hydrolysis of the C(=O)-N bond                         15
CC(=O)OCC(=O)Nc1ccccc1 + ClCl = CC(=O)OC(Cl)C(=O)Nc1ccccc1 + Cl                                        chlorination of a saturated carbon                     -111
CC(=O)Oc1cccc(NC(=O)CC#N)c1 + O = CC(=O)Oc1cccc(N)c1 + N#CCC(=O)O                                      hydrolysis of the C(=O)-N bond                         22
CC(=O)Oc1cccc(NC(=O)CC#N)c1 + C = C#N + CCC(=O)Nc1cccc(OC(C)=O)c1                                      exchange of groups with methane                        33
CC(=O)Oc1cccc(NC(=O)CC#N)c1 + ClCl = N#CCC(=O)Nc1cccc(OC(=O)CCl)c1 + Cl                                chlorination of a saturated carbon                     -94
CC(=O)Oc1cccc(NC(=O)CC#N)c1 + O[N+](=O)[O-] = CC(=O)Oc1cc(NC(=O)CC#N)ccc1[N+](=O)[O-] + O              nitration of the aromatic ring with nitric acid        -111
CC(=O)Oc1cccc(NC(=O)CC#N)c1 + ClCl = CC(=O)Oc1ccc(Cl)c(NC(=O)CC#N)c1 + Cl                              chlorination of the aromatic ring                      -122
CC(=O)Oc1cccc(NC(=O)CC#N)c1 + O = CC(=O)Oc1cccc(NC(=O)CC(N)=O)c1                                       addition of water to the C≡N bond                      -88
CC(=O)Oc1cccc(NC(=O)CC#N)c1 + O[N+](=O)[O-] = CC(=O)Oc1ccc([N+](=O)[O-])c(NC(=O)CC#N)c1 + O            nitration of the aromatic ring with nitric acid        -118
CC(=O)Oc1cccc(NC(=O)CC#N)c1 + ClCl = CC(=O)Oc1cc(Cl)cc(NC(=O)CC#N)c1 + Cl                              chlorination of the aromatic ring                      -118
CC(=O)Oc1cccc(NC(=O)CC(=O)O)c1 + CN = CNC(=O)CC(=O)Nc1cccc(OC(C)=O)c1 + O                              condensation of the acid with methylamine              -38
CC(=O)Oc1cccc(NC(=O)CC(=O)O)c1 + O[N+](=O)[O-] = CC(=O)Oc1cccc(NC(=O)CC(=O)O)c1[N+](=O)[O-] + O        nitration of the aromatic ring with nitric acid        -100
CC(=O)Oc1cccc(NC(=O)CC(=O)O)c1 + CO = COC(=O)CC(=O)Nc1cccc(OC(C)=O)c1 + O                              esterification with methanol                           -23
CC(=O)Oc1cccc(NC(=O)CC(=O)O)c1 = CC(=O)Nc1cccc(OC(C)=O)c1 + O=C=O                                      loss of carbon dioxide                                 -28
CC(=O)Oc1cccc(NC(=O)CC(=O)O)c1 + ClCl = CC(=O)Oc1cccc(NC(=O)C(Cl)C(=O)O)c1 + Cl                        chlorination of a saturated carbon                     -89
CC(=O)Oc1cccc(NC(=O)CC(=O)O)c1 + O = CC(=O)Oc1cccc(N)c1 + O=C(O)CC(=O)O                                hydrolysis of the C(=O)-N bond                         22
CC(=O)Oc1cccc(NC(=O)CC(=O)O)c1 + ClCl = CC(=O)Oc1cc(Cl)cc(NC(=O)CC(=O)O)c1 + Cl                        chlorination of the aromatic ring                      -120
CC(=O)Oc1cccc(NC(=O)CC(=O)O)c1 + O[N+](=O)[O-] = CC(=O)Oc1cc(NC(=O)CC(=O)O)cc([N+](=O)[O-])c1 + O      nitration of the aromatic ring with nitric acid        -124
CC(=O)Oc1cccc(NC(=O)CC(C)(C)C)c1 + ClCl = CC(=O)Oc1cccc(NC(=O)CC(C)(C)CCl)c1 + Cl                      chlorination of a saturated carbon                     -129
CC(=O)Oc1cccc(NC(=O)CC(C)(C)C)c1 + O = CC(=O)O + CC(C)(C)CC(=O)Nc1cccc(O)c1                            hydrolysis of the C(=O)-O bond                         -12
CC(=O)Oc1cccc(NC(=O)CC(C)(C)C)c1 + O = CC(=O)Oc1cccc(N)c1 + CC(C)(C)CC(=O)O                            hydrolysis of the C(=O)-N bond                         8
CC(=O)Oc1cccc(NC(=O)CC(C)(C)C)c1 + O[N+](=O)[O-] = CC(=O)Oc1cccc(NC(=O)CC(C)(C)C)c1[N+](=O)[O-] + O    nitration of the aromatic ring with nitric acid        -112
CC(=O)Oc1cccc(NC(=O)CC(C)(C)C)c1 + C = CC(=O)Nc1cccc(OC(C)=O)c1 + CC(C)(C)C                            exchange of groups with methane                        9
CC(=O)Oc1cccc(NC(=O)CC(C)(C)C)c1 + O[N+](=O)[O-] = CC(=O)Oc1cc(NC(=O)CC(C)(C)C)cc([N+](=O)[O-])c1 + O  nitration of the aromatic ring with nitric acid        -125
CC(=O)Oc1cccc(NC(=O)CC(C)(C)C)c1 + ClCl = CC(=O)Oc1ccc(Cl)c(NC(=O)CC(C)(C)C)c1 + Cl                    chlorination of the aromatic ring                      -126
CC(=O)Oc1cccc(NC(=O)CC(C)(C)C)c1 + ClCl = CC(=O)Oc1cc(NC(=O)CC(C)(C)C)ccc1Cl + Cl                      chlorination of the aromatic ring                      -117
CC(=O)Oc1cccc(NC(=O)CC(C)C)c1 + ClCl = CC(=O)Oc1cccc(NC(=O)CC(C)CCl)c1 + Cl                            chlorination of a saturated carbon                     -125
CC(=O)Oc1cccc(NC(=O)CC(C)C)c1 + O = CC(=O)O + CC(C)CC(=O)Nc1cccc(O)c1                                  hydrolysis of the C(=O)-O bond                         -13
CC(=O)Oc1cccc(NC(=O)CC(C)C)c1 + O = CC(=O)Oc1cccc(N)c1 + CC(C)CC(=O)O                                  hydrolysis of the C(=O)-N bond                         7
CC(=O)Oc1cccc(NC(=O)CC(C)C)c1 + C = CC(=O)Nc1cccc(OC(C)=O)c1 + CC(C)C                                  exchange of groups with methane                        13
CC(=O)Oc1cccc(NC(=O)CC(C)C)c1 + O[N+](=O)[O-] = CC(=O)Oc1ccc([N+](=O)[O-])c(NC(=O)CC(C)C)c1 + O        nitration of the aromatic ring with nitric acid        -128
CC(=O)Oc1cccc(NC(=O)CC(C)C)c1 + O[N+](=O)[O-] = CC(=O)Oc1cccc(NC(=O)CC(C)C)c1[N+](=O)[O-] + O          nitration of the aromatic ring with nitric acid        -109
CC(=O)Oc1cccc(NC(=O)CC(C)C)c1 + ClCl = CC(=O)Oc1cc(Cl)cc(NC(=O)CC(C)C)c1 + Cl                          chlorination of the aromatic ring                      -120
CC(=O)Oc1cccc(NC(=O)CC(C)C)c1 + ClCl = CC(=O)Oc1cccc(NC(=O)CC(C)C)c1Cl + Cl                            chlorination of the aromatic ring                      -122
CC(=O)Oc1cccc(NC(=O)CC(F)(F)F)c1 + O = CC(=O)O + O=C(CC(F)(F)F)Nc1cccc(O)c1                            hydrolysis of the C(=O)-O bond                         -12
CC(=O)Oc1cccc(NC(=O)CC(F)(F)F)c1 + ClCl = CC(=O)Oc1cccc(NC(=O)C(Cl)C(F)(F)F)c1 + Cl                    chlorination of a saturated carbon                     -96
CC(=O)Oc1cccc(NC(=O)CC(F)(F)F)c1 + O = CC(=O)Oc1cccc(N)c1 + O=C(O)CC(F)(F)F                            hydrolysis of the C(=O)-N bond                         13
CC(=O)Oc1cccc(NC(=O)CC(F)(F)F)c1 + C = CC(=O)Nc1cccc(OC(C)=O)c1 + CC(F)(F)F                            exchange of groups with methane                        -8
CC(=O)Oc1cccc(NC(=O)CC(F)(F)F)c1 + ClCl = CC(=O)Oc1cc(NC(=O)CC(F)(F)F)ccc1Cl + Cl                      chlorination of the aromatic ring                      -117
CC(=O)Oc1cccc(NC(=O)CC(F)(F)F)c1 + ClCl = CC(=O)Oc1cccc(NC(=O)CC(F)(F)F)c1Cl + Cl                      chlorination of the aromatic ring                      -120
CC(=O)Oc1cccc(NC(=O)CC(F)(F)F)c1 + O[N+](=O)[O-] = CC(=O)Oc1cc(NC(=O)CC(F)(F)F)cc([N+](=O)[O-])c1 + O  nitration of the aromatic ring with nitric acid        -122
CC(=O)Oc1cccc(NC(=O)CC(F)(F)F)c1 + C = CC + O=COc1cccc(NC(=O)CC(F)(F)F)c1                              exchange of groups with methane                        43
CC(=O)Oc1cccc(NC(=O)CCN)c1 + C = CC + NCCC(=O)Nc1cccc(OC=O)c1                                          exchange of groups with methane                        44
CC(=O)Oc1cccc(NC(=O)CCN)c1 + O[N+](=O)[O-] = CC(=O)Oc1cc(NC(=O)CCN)ccc1[N+](=O)[O-] + O                nitration of the aromatic ring with nitric acid        -118
CC(=O)Oc1cccc(NC(=O)CCN)c1 + C = CC(=O)Nc1cccc(OC(C)=O)c1 + CCN                                        exchange of groups with methane                        26
CC(=O)Oc1cccc(NC(=O)CCN)c1 + O = CC(=O)Oc1cccc(N)c1 + NCCC(=O)O                                        hydrolysis of the C(=O)-N bond                         14
CC(=O)Oc1cccc(NC(=O)CCN)c1 + ClCl = CC(=O)Oc1ccc(Cl)c(NC(=O)CCN)c1 + Cl                                chlorination of the aromatic ring                      -123
CC(=O)Oc1cccc(NC(=O)CCN)c1 + O[N+](=O)[O-] = CC(=O)Oc1cccc(NC(=O)CCN)c1[N+](=O)[O-] + O                nitration of the aromatic ring with nitric acid        -106
CC(=O)Oc1cccc(NC(=O)CCN)c1 + ClCl = CC(=O)Oc1cc(NC(=O)CCN)ccc1Cl + Cl                                  chlorination of the aromatic ring                      -118
CC(=O)Oc1cccc(NC(=O)CCN)c1 + ClCl = CC(=O)Oc1cccc(NC(=O)C(Cl)CN)c1 + Cl                                chlorination of a saturated carbon                     -117
CC(=O)Oc1cccc(NC(=O)CF)c1 + O[N+](=O)[O-] = CC(=O)Oc1cc(NC(=O)CF)ccc1[N+](=O)[O-] + O                  nitration of the aromatic ring with nitric acid        -113
CC(=O)Oc1cccc(NC(=O)CF)c1 + ClCl = CC(=O)Oc1cc(Cl)cc(NC(=O)CF)c1 + Cl                                  chlorination of the aromatic ring                      -119
CC(=O)Oc1cccc(NC(=O)CF)c1 + ClCl = O=C(CF)Nc1cccc(OC(=O)CCl)c1 + Cl                                    chlorination of a saturated carbon                     -95
CC(=O)Oc1cccc(NC(=O)CF)c1 + O = CC(=O)O + O=C(CF)Nc1cccc(O)c1                                          hydrolysis of the C(=O)-O bond                         -13
CC(=O)Oc1cccc(NC(=O)CF)c1 + O = CC(=O)Oc1cccc(N)c1 + O=C(O)CF                                          hydrolysis of the C(=O)-N bond                         25
CC(=O)Oc1cccc(NC(=O)CF)c1 + C = CC(=O)Oc1cccc(NC=O)c1 + CCF                                            exchange of groups with methane                        29
CC(=O)Oc1cccc(NC(=O)CF)c1 + ClCl = CC(=O)Oc1cccc(NC(=O)CF)c1Cl + Cl                                    chlorination of the aromatic ring                      -119
CC(=O)Oc1cccc(NC(=O)CF)c1 + ClCl = CC(=O)Oc1cccc(NC(=O)C(F)Cl)c1 + Cl                                  chlorination of a saturated carbon                     -111